Bond lengths and angles (computed, isolated molecules, atoms numbered as in the SMILES, hydrogens last)

CC(C)(C)[C@@H]1CC[C@@H](Oc2ccccc2)C1:

bond: length (Å)
C1-C2: 1.529
C2-C3: 1.529
C2-C4: 1.529
C2-C5: 1.538
C5-C6: 1.534
C6-C7: 1.542
C7-C8: 1.542
C8-O9: 1.430
O9-C10: 1.359
C10:C11: 1.397
C11:C12: 1.385
C12:C13: 1.394
C13:C14: 1.386
C14:C15: 1.395
C8-C16: 1.520
C16-C5: 1.530
C15:C10: 1.393

angle: value (degrees)
C1-C2-C3: 108.7
C1-C2-C4: 109.0
C1-C2-C5: 112.6
C3-C2-C4: 108.6
C3-C2-C5: 109.0
C4-C2-C5: 109.0
C2-C5-C6: 116.5
C2-C5-C16: 116.6
C6-C5-C16: 101.7
C5-C6-C7: 105.1
C6-C7-C8: 106.0
C7-C8-O9: 111.4
C7-C8-C16: 104.9
O9-C8-C16: 106.0

CC(C)(C)[C@@H]1CC[C@H](c2ccc(Cl)cc2)C1:

bond: length (Å)
C1-C2: 1.529
C2-C3: 1.528
C2-C4: 1.529
C2-C5: 1.539
C5-C6: 1.543
C6-C7: 1.545
C7-C8: 1.542
C8-C9: 1.504
C9:C10: 1.393
C10:C11: 1.392
C11:C12: 1.386
C12-Cl13: 1.733
C12:C14: 1.389
C14:C15: 1.388
C8-C16: 1.531
C16-C5: 1.529
C15:C9: 1.397

angle: value (degrees)
C1-C2-C3: 108.7
C1-C2-C4: 108.6
C1-C2-C5: 109.2
C3-C2-C4: 109.1
C3-C2-C5: 112.5
C4-C2-C5: 108.8
C2-C5-C6: 115.8
C2-C5-C16: 116.9
C6-C5-C16: 103.2
C5-C6-C7: 106.1
C6-C7-C8: 105.8
C7-C8-C9: 114.9
C7-C8-C16: 102.9
C9-C8-C16: 115.0

CC(C)(C)[C@@H]1CC[C@@H](c2ccncc2)C1:

bond: length (Å)
C1-C2: 1.529
C2-C3: 1.529
C2-C4: 1.529
C2-C5: 1.543
C5-C6: 1.547
C6-C7: 1.526
C7-C8: 1.530
C8-C9: 1.501
C9:C10: 1.391
C10:C11: 1.391
C11:N12: 1.334
N12:C13: 1.337
C13:C14: 1.388
C8-C15: 1.536
C15-C5: 1.550
C14:C9: 1.395

angle: value (degrees)
C1-C2-C3: 109.2
C1-C2-C4: 108.8
C1-C2-C5: 112.2
C3-C2-C4: 108.3
C3-C2-C5: 109.1
C4-C2-C5: 109.1
C2-C5-C6: 114.4
C2-C5-C15: 114.8
C6-C5-C15: 104.8
C5-C6-C7: 105.4
C6-C7-C8: 102.5
C7-C8-C9: 115.8
C7-C8-C15: 102.2
C9-C8-C15: 114.2